## Heats of reaction (calculated, isolated molecules, 298.15 K, from a machine-learned potential, ±0.5 kcal/mol)

reaction: type, reaction enthalpy (kcal/mol), ΔG (kcal/mol)
CS(=O)C(O)Cl + ClCl ⇌ CS(=O)C(O)(Cl)Cl + Cl: chlorination of a saturated carbon, -26.2, -25.3